Geometry, calculated (gas phase, Å, at the energy minimum)

**CCN(C)[C@@H]1CCC[C@@H](Cl)C1, C9H18ClN**

Rotational constants (GHz): 1.339, 0.662, 0.502

29
CCN(C)[C@@H]1CCC[C@@H](Cl)C1 C9H18ClN
C 1.161 -2.314 1.544
C -0.014 -1.340 1.593
N 0.220 -0.012 1.026
C 1.133 0.758 1.855
C 0.641 -0.029 -0.378
C 0.721 1.390 -0.945
C -0.642 2.072 -0.931
C -1.661 1.259 -1.728
C -1.715 -0.168 -1.214
Cl -2.855 -1.133 -2.217
C -0.346 -0.823 -1.239
H 1.440 -2.558 0.520
H 0.892 -3.244 2.044
H 2.038 -1.906 2.045
H -0.877 -1.785 1.097
H -0.311 -1.185 2.631
H 0.871 0.610 2.901
H 1.041 1.820 1.641
H 2.188 0.475 1.722
H 1.636 -0.493 -0.478
H 1.077 1.311 -1.976
H 1.460 1.984 -0.410
H -0.567 3.075 -1.353
H -0.984 2.176 0.100
H -2.652 1.709 -1.674
H -1.371 1.232 -2.781
H -2.126 -0.191 -0.207
H 0.021 -0.830 -2.267
H -0.419 -1.862 -0.924

**CO[C@@H]1NC(=O)[C@@H]1C#N, C5H6N2O2**

Rotational constants (GHz): 2.383, 1.527, 1.019

15
CO[C@@H]1NC(=O)[C@@H]1C#N C5H6N2O2
C -1.380 -0.140 1.642
O -0.916 0.690 0.586
C 0.426 0.492 0.313
N 0.910 1.437 -0.660
C 1.158 0.537 -1.660
O 1.558 0.632 -2.780
C 0.771 -0.642 -0.719
C -0.336 -1.474 -1.140
N -1.226 -2.143 -1.454
H -2.418 0.124 1.810
H -0.804 0.039 2.553
H -1.318 -1.195 1.371
H 1.010 0.449 1.237
H 0.932 2.443 -0.648
H 1.633 -1.249 -0.451

**CO[C@@H]1NC(=O)[C@H]1C#N, C5H6N2O2**

Rotational constants (GHz): 2.136, 1.441, 0.937

15
CO[C@@H]1NC(=O)[C@H]1C#N C5H6N2O2
C -1.419 -1.591 0.702
O -1.159 -0.824 -0.463
C -0.458 0.335 -0.168
N -0.241 1.138 -1.342
C 1.126 1.098 -1.319
O 1.982 1.588 -1.991
C 1.096 0.182 -0.060
C 1.730 0.708 1.131
N 2.199 1.138 2.097
H -1.995 -1.013 1.428
H -0.489 -1.924 1.170
H -1.992 -2.455 0.387
H -0.914 0.866 0.672
H -0.887 1.587 -1.969
H 1.422 -0.833 -0.276

**N[C@H]1CC[C@@H](Cc2c[nH]cc2CC(=O)c2nnn[nH]2)CC1, C14H20N6O**

Rotational constants (GHz): 0.647, 0.145, 0.132

41
N[C@H]1CC[C@@H](Cc2c[nH]cc2CC(=O)c2nnn[nH]2)CC1 C14H20N6O
N 0.630 4.208 -0.869
C -0.810 3.984 -0.711
C -1.351 3.296 -1.961
C -0.810 1.880 -2.126
C -1.089 1.026 -0.893
C -0.553 -0.396 -1.089
C -0.884 -1.333 0.033
C -2.086 -1.971 0.231
N -2.001 -2.707 1.384
C -0.762 -2.559 1.935
C -0.045 -1.704 1.130
C 1.387 -1.298 1.335
C 2.255 -2.181 0.484
O 2.706 -1.879 -0.601
C 2.531 -3.547 1.002
N 2.266 -4.051 2.189
N 2.748 -5.320 2.166
N 3.286 -5.589 1.018
N 3.158 -4.484 0.280
C -0.500 1.700 0.343
C -1.050 3.112 0.518
H 0.804 4.800 -1.672
H 0.996 4.698 -0.062
H -1.358 4.925 -0.576
H -1.114 3.900 -2.842
H -2.442 3.263 -1.888
H -1.254 1.415 -3.009
H 0.270 1.919 -2.289
H -2.176 0.959 -0.757
H -0.959 -0.793 -2.022
H 0.531 -0.349 -1.223
H -2.988 -1.958 -0.356
H -2.730 -3.283 1.758
H -0.471 -3.076 2.833
H 1.662 -1.425 2.381
H 1.557 -0.267 1.034
H 3.506 -4.424 -0.662
H -0.714 1.104 1.232
H 0.586 1.751 0.228
H -0.603 3.588 1.395
H -2.127 3.063 0.701

**NC[C@@H]1C[C@H](B(O)O)CC[C@@H]1C(=O)NC1CCCCC1, C14H27BN2O3**

Rotational constants (GHz): 0.610, 0.162, 0.148

47
NC[C@@H]1C[C@H](B(O)O)CC[C@@H]1C(=O)NC1CCCCC1 C14H27BN2O3
N 1.342 2.589 -0.969
C 1.865 1.748 0.115
C 0.937 1.743 1.324
C 1.456 0.779 2.386
C 0.621 0.815 3.678
B 1.176 -0.275 4.687
O 1.032 -1.608 4.449
O 1.859 0.031 5.829
C -0.866 0.586 3.369
C -1.383 1.482 2.248
C -0.532 1.436 0.977
C -0.654 0.110 0.236
O -0.801 -0.971 0.797
N -0.567 0.223 -1.109
C -0.518 -0.947 -1.968
C 0.211 -0.602 -3.259
C 0.268 -1.807 -4.193
C -1.127 -2.353 -4.478
C -1.853 -2.695 -3.181
C -1.916 -1.483 -2.258
H 1.227 3.540 -0.640
H 2.012 2.632 -1.726
H 1.961 0.731 -0.271
H 2.860 2.058 0.452
H 0.942 2.754 1.754
H 2.500 1.016 2.610
H 1.444 -0.233 1.970
H 0.730 1.819 4.109
H 0.544 -1.787 3.643
H 1.932 0.975 5.962
H -1.457 0.762 4.271
H -1.029 -0.449 3.075
H -2.413 1.216 2.008
H -1.394 2.521 2.594
H -0.886 2.213 0.298
H -0.252 1.116 -1.467
H 0.039 -1.724 -1.435
H 1.218 -0.246 -3.031
H -0.319 0.219 -3.755
H 0.769 -1.535 -5.122
H 0.870 -2.591 -3.725
H -1.063 -3.230 -5.122
H -1.704 -1.599 -5.023
H -2.859 -3.058 -3.390
H -1.322 -3.506 -2.674
H -2.498 -0.686 -2.731
H -2.400 -1.731 -1.314

**C=C[C@@H](Nc1ccc(OC)cc1)C(=O)O, C11H13NO3**

Rotational constants (GHz): 1.294, 0.285, 0.261

28
C=C[C@@H](Nc1ccc(OC)cc1)C(=O)O C11H13NO3
C 0.985 -0.493 4.431
C 0.158 -1.023 3.534
C -0.223 -0.336 2.255
N 0.028 -1.233 1.134
C 0.191 -0.656 -0.151
C 0.866 -1.385 -1.137
C 1.005 -0.885 -2.416
C 0.463 0.360 -2.749
O 0.651 0.762 -4.036
C 0.096 2.011 -4.397
C -0.210 1.089 -1.780
C -0.342 0.581 -0.484
C -1.716 0.016 2.328
O -2.126 1.005 2.865
O -2.522 -0.900 1.777
H 1.434 0.478 4.276
H 1.220 -1.013 5.348
H -0.297 -1.992 3.709
H 0.320 0.609 2.168
H 0.779 -1.875 1.342
H 1.283 -2.354 -0.893
H 1.530 -1.443 -3.177
H 0.333 2.152 -5.446
H 0.534 2.822 -3.812
H -0.988 2.014 -4.265
H -0.641 2.053 -2.004
H -0.875 1.176 0.245
H -1.935 -1.541 1.337